# Enthalpies of homolysis, calculated (isolated molecules, 298.15 K, ±0.5 kcal/mol)

## CC(=O)OCCCCC(=O)O

{"bond": "C-O", "radicals_formed": "CC(=O)OCCCC[C]=O + hydroxyl radical, [OH]", "enthalpy_of_homolysis_kcal_per_mol": 109.6}
{"bond": "O-H", "radicals_formed": "CC(=O)OCCCCC([O])=O + hydrogen atom, [H]", "enthalpy_of_homolysis_kcal_per_mol": 108.8}
{"bond": "C-H", "radicals_formed": "CC(=O)OC[CH]CCC(=O)O + hydrogen atom, [H]", "enthalpy_of_homolysis_kcal_per_mol": 99.7}
{"bond": "C-O", "radicals_formed": "acetyl radical, C[C]=O + [O]CCCCC(=O)O", "enthalpy_of_homolysis_kcal_per_mol": 99.7}
{"bond": "C-H", "radicals_formed": "CC(=O)OCC[CH]CC(=O)O + hydrogen atom, [H]", "enthalpy_of_homolysis_kcal_per_mol": 99.5}
{"bond": "C-H", "radicals_formed": "[CH2]C(=O)OCCCCC(=O)O + hydrogen atom, [H]", "enthalpy_of_homolysis_kcal_per_mol": 98.9}
{"bond": "C-H", "radicals_formed": "CC(=O)O[CH]CCCC(=O)O + hydrogen atom, [H]", "enthalpy_of_homolysis_kcal_per_mol": 96.4}
{"bond": "C-H", "radicals_formed": "CC(=O)OCCC[CH]C(=O)O + hydrogen atom, [H]", "enthalpy_of_homolysis_kcal_per_mol": 94.6}
{"bond": "C-C", "radicals_formed": "methyl radical, [CH3] + O=[C]OCCCCC(=O)O", "enthalpy_of_homolysis_kcal_per_mol": 93.8}
{"bond": "C-C", "radicals_formed": "[CH2]CCCOC(C)=O + O=[C]O", "enthalpy_of_homolysis_kcal_per_mol": 93.3}
{"bond": "C-C", "radicals_formed": "[CH2]COC(C)=O + [CH2]CC(=O)O", "enthalpy_of_homolysis_kcal_per_mol": 90.6}
{"bond": "C-C", "radicals_formed": "[CH2]OC(C)=O + [CH2]CCC(=O)O", "enthalpy_of_homolysis_kcal_per_mol": 89.7}
{"bond": "C-O", "radicals_formed": "CC([O])=O + [CH2]CCCC(=O)O", "enthalpy_of_homolysis_kcal_per_mol": 89.3}
{"bond": "C-C", "radicals_formed": "[CH2]CCOC(C)=O + [CH2]C(=O)O", "enthalpy_of_homolysis_kcal_per_mol": 86.5}

## CC(=O)OCCCCCO

{"bond": "O-H", "radicals_formed": "CC(=O)OCCCCC[O] + hydrogen atom, [H]", "enthalpy_of_homolysis_kcal_per_mol": 107.3}
{"bond": "C-O", "radicals_formed": "acetyl radical, C[C]=O + [O]CCCCCO", "enthalpy_of_homolysis_kcal_per_mol": 101.6}
{"bond": "C-H", "radicals_formed": "[CH2]C(=O)OCCCCCO + hydrogen atom, [H]", "enthalpy_of_homolysis_kcal_per_mol": 100.5}
{"bond": "C-H", "radicals_formed": "CC(=O)O[CH]CCCCO + hydrogen atom, [H]", "enthalpy_of_homolysis_kcal_per_mol": 100.4}
{"bond": "C-H", "radicals_formed": "CC(=O)OC[CH]CCCO + hydrogen atom, [H]", "enthalpy_of_homolysis_kcal_per_mol": 99.3}
{"bond": "C-H", "radicals_formed": "CC(=O)OCCC[CH]CO + hydrogen atom, [H]", "enthalpy_of_homolysis_kcal_per_mol": 98.4}
{"bond": "C-H", "radicals_formed": "CC(=O)OCC[CH]CCO + hydrogen atom, [H]", "enthalpy_of_homolysis_kcal_per_mol": 98.2}
{"bond": "C-O", "radicals_formed": "[CH2]CCCCOC(C)=O + hydroxyl radical, [OH]", "enthalpy_of_homolysis_kcal_per_mol": 96.2}
{"bond": "C-C", "radicals_formed": "methyl radical, [CH3] + O=[C]OCCCCCO", "enthalpy_of_homolysis_kcal_per_mol": 95.2}
{"bond": "C-H", "radicals_formed": "CC(=O)OCCCC[CH]O + hydrogen atom, [H]", "enthalpy_of_homolysis_kcal_per_mol": 94.1}
{"bond": "C-C", "radicals_formed": "[CH2]COC(C)=O + [CH2]CCO", "enthalpy_of_homolysis_kcal_per_mol": 92.3}
{"bond": "C-C", "radicals_formed": "[CH2]OC(C)=O + [CH2]CCCO", "enthalpy_of_homolysis_kcal_per_mol": 91.6}
{"bond": "C-C", "radicals_formed": "[CH2]CCOC(C)=O + [CH2]CO", "enthalpy_of_homolysis_kcal_per_mol": 91.5}
{"bond": "C-O", "radicals_formed": "CC([O])=O + [CH2]CCCCO", "enthalpy_of_homolysis_kcal_per_mol": 91.4}
{"bond": "C-C", "radicals_formed": "[CH2]CCCOC(C)=O + [CH2]O", "enthalpy_of_homolysis_kcal_per_mol": 88.3}

## CC(=O)OCCCCF

{"bond": "C-F", "radicals_formed": "[CH2]CCCOC(C)=O + fluorine atom, [F]", "enthalpy_of_homolysis_kcal_per_mol": 113.4}
{"bond": "C-H", "radicals_formed": "CC(=O)OC[CH]CCF + hydrogen atom, [H]", "enthalpy_of_homolysis_kcal_per_mol": 100.2}
{"bond": "C-H", "radicals_formed": "CC(=O)OCC[CH]CF + hydrogen atom, [H]", "enthalpy_of_homolysis_kcal_per_mol": 100.1}
{"bond": "C-O", "radicals_formed": "acetyl radical, C[C]=O + [O]CCCCF", "enthalpy_of_homolysis_kcal_per_mol": 99.8}
{"bond": "C-H", "radicals_formed": "CC(=O)OCCC[CH]F + hydrogen atom, [H]", "enthalpy_of_homolysis_kcal_per_mol": 99.8}
{"bond": "C-H", "radicals_formed": "[CH2]C(=O)OCCCCF + hydrogen atom, [H]", "enthalpy_of_homolysis_kcal_per_mol": 98.5}
{"bond": "C-H", "radicals_formed": "CC(=O)O[CH]CCCF + hydrogen atom, [H]", "enthalpy_of_homolysis_kcal_per_mol": 98.2}
{"bond": "C-C", "radicals_formed": "methyl radical, [CH3] + O=[C]OCCCCF", "enthalpy_of_homolysis_kcal_per_mol": 94.0}
{"bond": "C-C", "radicals_formed": "[CH2]CCOC(C)=O + [CH2]F", "enthalpy_of_homolysis_kcal_per_mol": 92.4}
{"bond": "C-C", "radicals_formed": "[CH2]COC(C)=O + [CH2]CF", "enthalpy_of_homolysis_kcal_per_mol": 91.5}
{"bond": "C-C", "radicals_formed": "[CH2]OC(C)=O + [CH2]CCF", "enthalpy_of_homolysis_kcal_per_mol": 89.8}
{"bond": "C-O", "radicals_formed": "CC([O])=O + [CH2]CCCF", "enthalpy_of_homolysis_kcal_per_mol": 89.5}

## CC(=O)OCCCCN

{"bond": "C-H", "radicals_formed": "CC(=O)OC[CH]CCN + hydrogen atom, [H]", "enthalpy_of_homolysis_kcal_per_mol": 100.1}
{"bond": "C-O", "radicals_formed": "acetyl radical, C[C]=O + NCCCC[O]", "enthalpy_of_homolysis_kcal_per_mol": 99.9}
{"bond": "C-H", "radicals_formed": "CC(=O)OCC[CH]CN + hydrogen atom, [H]", "enthalpy_of_homolysis_kcal_per_mol": 99.4}
{"bond": "N-H", "radicals_formed": "CC(=O)OCCCC[NH] + hydrogen atom, [H]", "enthalpy_of_homolysis_kcal_per_mol": 99.3}
{"bond": "C-H", "radicals_formed": "[CH2]C(=O)OCCCCN + hydrogen atom, [H]", "enthalpy_of_homolysis_kcal_per_mol": 99.0}
{"bond": "C-H", "radicals_formed": "CC(=O)O[CH]CCCN + hydrogen atom, [H]", "enthalpy_of_homolysis_kcal_per_mol": 98.0}
{"bond": "C-C", "radicals_formed": "methyl radical, [CH3] + NCCCCO[C]=O", "enthalpy_of_homolysis_kcal_per_mol": 93.8}
{"bond": "C-H", "radicals_formed": "CC(=O)OCCC[CH]N + hydrogen atom, [H]", "enthalpy_of_homolysis_kcal_per_mol": 92.0}
{"bond": "C-C", "radicals_formed": "[CH2]COC(C)=O + [CH2]CN", "enthalpy_of_homolysis_kcal_per_mol": 90.6}
{"bond": "C-O", "radicals_formed": "CC([O])=O + [CH2]CCCN", "enthalpy_of_homolysis_kcal_per_mol": 89.6}
{"bond": "C-C", "radicals_formed": "[CH2]OC(C)=O + [CH2]CCN", "enthalpy_of_homolysis_kcal_per_mol": 89.6}
{"bond": "C-N", "radicals_formed": "[CH2]CCCOC(C)=O + amino radical, [NH2]", "enthalpy_of_homolysis_kcal_per_mol": 85.6}
{"bond": "C-C", "radicals_formed": "[CH2]CCOC(C)=O + [CH2]N", "enthalpy_of_homolysis_kcal_per_mol": 82.3}

## CC(=O)OCCCCc1ccccc1

{"bond": "C-H", "radicals_formed": "CC(=O)OCCCCc1cc[c]cc1 + hydrogen atom, [H]", "enthalpy_of_homolysis_kcal_per_mol": 112.9}
{"bond": "C-H", "radicals_formed": "CC(=O)OCCCCc1[c]cccc1 + hydrogen atom, [H]", "enthalpy_of_homolysis_kcal_per_mol": 112.3}
{"bond": "C-H", "radicals_formed": "CC(=O)OCCCCc1c[c]ccc1 + hydrogen atom, [H]", "enthalpy_of_homolysis_kcal_per_mol": 111.9}
{"bond": "C-C", "radicals_formed": "[CH2]CCCOC(C)=O + phenyl radical, [c]1ccccc1", "enthalpy_of_homolysis_kcal_per_mol": 102.9}
{"bond": "C-O", "radicals_formed": "acetyl radical, C[C]=O + [O]CCCCc1ccccc1", "enthalpy_of_homolysis_kcal_per_mol": 99.9}
{"bond": "C-H", "radicals_formed": "CC(=O)OCC[CH]Cc1ccccc1 + hydrogen atom, [H]", "enthalpy_of_homolysis_kcal_per_mol": 98.8}
{"bond": "C-H", "radicals_formed": "[CH2]C(=O)OCCCCc1ccccc1 + hydrogen atom, [H]", "enthalpy_of_homolysis_kcal_per_mol": 98.5}
{"bond": "C-H", "radicals_formed": "CC(=O)OC[CH]CCc1ccccc1 + hydrogen atom, [H]", "enthalpy_of_homolysis_kcal_per_mol": 97.8}
{"bond": "C-H", "radicals_formed": "CC(=O)O[CH]CCCc1ccccc1 + hydrogen atom, [H]", "enthalpy_of_homolysis_kcal_per_mol": 97.7}
{"bond": "C-C", "radicals_formed": "methyl radical, [CH3] + O=[C]OCCCCc1ccccc1", "enthalpy_of_homolysis_kcal_per_mol": 93.8}
{"bond": "C-C", "radicals_formed": "[CH2]COC(C)=O + [CH2]Cc1ccccc1", "enthalpy_of_homolysis_kcal_per_mol": 91.0}
{"bond": "C-C", "radicals_formed": "[CH2]OC(C)=O + [CH2]CCc1ccccc1", "enthalpy_of_homolysis_kcal_per_mol": 89.7}
{"bond": "C-O", "radicals_formed": "CC([O])=O + [CH2]CCCc1ccccc1", "enthalpy_of_homolysis_kcal_per_mol": 89.2}
{"bond": "C-H", "radicals_formed": "CC(=O)OCCC[CH]c1ccccc1 + hydrogen atom, [H]", "enthalpy_of_homolysis_kcal_per_mol": 88.3}
{"bond": "C-C", "radicals_formed": "[CH2]CCOC(C)=O + benzyl radical, [CH2]c1ccccc1", "enthalpy_of_homolysis_kcal_per_mol": 77.7}

## CC(=O)OCCCN(C)C

{"bond": "C-H", "radicals_formed": "CC(=O)OC[CH]CN(C)C + hydrogen atom, [H]", "enthalpy_of_homolysis_kcal_per_mol": 100.0}
{"bond": "C-O", "radicals_formed": "acetyl radical, C[C]=O + CN(C)CCC[O]", "enthalpy_of_homolysis_kcal_per_mol": 99.9}
{"bond": "C-H", "radicals_formed": "CC(=O)O[CH]CCN(C)C + hydrogen atom, [H]", "enthalpy_of_homolysis_kcal_per_mol": 98.9}
{"bond": "C-H", "radicals_formed": "[CH2]C(=O)OCCCN(C)C + hydrogen atom, [H]", "enthalpy_of_homolysis_kcal_per_mol": 98.5}
{"bond": "C-C", "radicals_formed": "methyl radical, [CH3] + CN(C)CCCO[C]=O", "enthalpy_of_homolysis_kcal_per_mol": 93.9}
{"bond": "C-H", "radicals_formed": "[CH2]N(C)CCCOC(C)=O + hydrogen atom, [H]", "enthalpy_of_homolysis_kcal_per_mol": 93.3}
{"bond": "C-H", "radicals_formed": "CC(=O)OCC[CH]N(C)C + hydrogen atom, [H]", "enthalpy_of_homolysis_kcal_per_mol": 91.3}
{"bond": "C-C", "radicals_formed": "[CH2]OC(C)=O + [CH2]CN(C)C", "enthalpy_of_homolysis_kcal_per_mol": 89.8}
{"bond": "C-O", "radicals_formed": "CC([O])=O + [CH2]CCN(C)C", "enthalpy_of_homolysis_kcal_per_mol": 89.8}
{"bond": "C-C", "radicals_formed": "[CH2]COC(C)=O + [CH2]N(C)C", "enthalpy_of_homolysis_kcal_per_mol": 82.7}
{"bond": "C-N", "radicals_formed": "[CH2]CCOC(C)=O + C[N]C", "enthalpy_of_homolysis_kcal_per_mol": 80.1}
{"bond": "C-N", "radicals_formed": "C[N]CCCOC(C)=O + methyl radical, [CH3]", "enthalpy_of_homolysis_kcal_per_mol": 78.1}

## CC(=O)OCCCN=[N+]=[N-]

{"bond": "C-H", "radicals_formed": "CC(=O)OC[CH]CN=[N+]=[N-] + hydrogen atom, [H]", "enthalpy_of_homolysis_kcal_per_mol": 101.4}
{"bond": "C-O", "radicals_formed": "acetyl radical, C[C]=O + [N-]=[N+]=NCCC[O]", "enthalpy_of_homolysis_kcal_per_mol": 99.8}
{"bond": "C-H", "radicals_formed": "CC(=O)O[CH]CCN=[N+]=[N-] + hydrogen atom, [H]", "enthalpy_of_homolysis_kcal_per_mol": 98.7}
{"bond": "C-H", "radicals_formed": "[CH2]C(=O)OCCCN=[N+]=[N-] + hydrogen atom, [H]", "enthalpy_of_homolysis_kcal_per_mol": 98.5}
{"bond": "C-C", "radicals_formed": "methyl radical, [CH3] + [N-]=[N+]=NCCCO[C]=O", "enthalpy_of_homolysis_kcal_per_mol": 94.3}
{"bond": "C-H", "radicals_formed": "CC(=O)OCC[CH]N=[N+]=[N-] + hydrogen atom, [H]", "enthalpy_of_homolysis_kcal_per_mol": 91.4}
{"bond": "C-C", "radicals_formed": "[CH2]OC(C)=O + [CH2]CN=[N+]=[N-]", "enthalpy_of_homolysis_kcal_per_mol": 90.7}
{"bond": "C-O", "radicals_formed": "CC([O])=O + [CH2]CCN=[N+]=[N-]", "enthalpy_of_homolysis_kcal_per_mol": 89.7}
{"bond": "C-C", "radicals_formed": "[CH2]COC(C)=O + [CH2]N=[N+]=[N-]", "enthalpy_of_homolysis_kcal_per_mol": 82.7}
{"bond": "C-N", "radicals_formed": "[CH2]CCOC(C)=O + [N]=[N+]=[N-]", "enthalpy_of_homolysis_kcal_per_mol": 72.8}

## CC(=O)OCCCP(C)(C)=O

{"bond": "C-H", "radicals_formed": "[CH2]P(C)(=O)CCCOC(C)=O + hydrogen atom, [H]", "enthalpy_of_homolysis_kcal_per_mol": 103.0}
{"bond": "C-O", "radicals_formed": "acetyl radical, C[C]=O + CP(C)(=O)CCC[O]", "enthalpy_of_homolysis_kcal_per_mol": 99.2}
{"bond": "C-H", "radicals_formed": "CC(=O)O[CH]CCP(C)(C)=O + hydrogen atom, [H]", "enthalpy_of_homolysis_kcal_per_mol": 98.7}
{"bond": "C-H", "radicals_formed": "[CH2]C(=O)OCCCP(C)(C)=O + hydrogen atom, [H]", "enthalpy_of_homolysis_kcal_per_mol": 98.5}
{"bond": "C-H", "radicals_formed": "CC(=O)OC[CH]CP(C)(C)=O + hydrogen atom, [H]", "enthalpy_of_homolysis_kcal_per_mol": 97.0}
{"bond": "C-H", "radicals_formed": "CC(=O)OCC[CH]P(C)(C)=O + hydrogen atom, [H]", "enthalpy_of_homolysis_kcal_per_mol": 96.6}
{"bond": "C-C", "radicals_formed": "methyl radical, [CH3] + CP(C)(=O)CCCO[C]=O", "enthalpy_of_homolysis_kcal_per_mol": 94.3}
{"bond": "C-C", "radicals_formed": "[CH2]COC(C)=O + [CH2]P(C)(C)=O", "enthalpy_of_homolysis_kcal_per_mol": 91.1}
{"bond": "C-O", "radicals_formed": "CC([O])=O + [CH2]CCP(C)(C)=O", "enthalpy_of_homolysis_kcal_per_mol": 89.9}
{"bond": "C-C", "radicals_formed": "[CH2]OC(C)=O + [CH2]CP(C)(C)=O", "enthalpy_of_homolysis_kcal_per_mol": 89.2}
{"bond": "C-P", "radicals_formed": "CC(=O)OCCC[P](C)=O + methyl radical, [CH3]", "enthalpy_of_homolysis_kcal_per_mol": 86.9}
{"bond": "C-P", "radicals_formed": "[CH2]CCOC(C)=O + C[P](C)=O", "enthalpy_of_homolysis_kcal_per_mol": 85.7}